**Bond dissociation enthalpies, calculated (gas phase, 298.15 K, some bonds left out, ±0.02 eV)**

COc1ccc(CC(O)(O)C(=O)O)cc1:

bond	radicals formed	bond dissociation enthalpy (eV)
C-O	[CH3] + [O]c1ccc(CC(O)(O)C(=O)O)cc1	2.804
C-O	C[O] + O=C(O)C(O)(O)Cc1cc[c]cc1	4.425
C-C	COc1cc[c]cc1 + [CH2]C(O)(O)C(=O)O	4.601
C-C	[CH2]c1ccc(OC)cc1 + O=C(O)[C](O)O	2.915
C-O	COc1ccc(C[C](O)C(=O)O)cc1 + [OH]	3.695
C-C	COc1ccc(C[C](O)O)cc1 + O=[C]O	3.816
C-O	COc1ccc(CC(O)(O)[C]=O)cc1 + [OH]	4.750
C-H	[CH2]Oc1ccc(CC(O)(O)C(=O)O)cc1 + [H]	4.236
C-H	COc1[c]cc(CC(O)(O)C(=O)O)cc1 + [H]	4.880
C-H	COc1c[c]c(CC(O)(O)C(=O)O)cc1 + [H]	4.911
C-H	COc1ccc([CH]C(O)(O)C(=O)O)cc1 + [H]	3.960
O-H	COc1ccc(CC([O])(O)C(=O)O)cc1 + [H]	4.581

FCc1cccc2ccccc12:

bond	radicals formed	bond dissociation enthalpy (eV)
C-F	[F] + [CH2]c1cccc2ccccc12	4.254
C-C	[CH2]F + [c]1cccc2ccccc12	4.492
C-H	F[CH]c1cccc2ccccc12 + [H]	3.756
C-H	FCc1[c]ccc2ccccc12 + [H]	4.895
C-H	FCc1c[c]cc2ccccc12 + [H]	4.901
C-H	FCc1cc[c]c2ccccc12 + [H]	4.906
C-H	FCc1cccc2[c]cccc12 + [H]	4.903
C-H	FCc1cccc2c[c]ccc12 + [H]	4.894
C-H	FCc1cccc2cc[c]cc12 + [H]	4.889
C-H	FCc1cccc2ccc[c]c12 + [H]	4.855